Tautomers, computed (isolated molecules, 298.15 K, ±0.4 kcal/mol)

tautomer A         tautomer B     ΔH (A to B) (kcal/mol)  ΔG (A to B) (kcal/mol)  B at equilibrium (%)
C=C1N=C(Br)N=CN1   Cc1ncnc(Br)n1  -19.1                   -19.7                   >99
C=C1N=CN=C(Br)N1   Cc1ncnc(Br)n1  -19.2                   -19.7                   >99
C=C1N=CNC(Br)=N1   Cc1ncnc(Br)n1  -19.2                   -19.3                   >99
Cc1nc(=NO)nc[nH]1  Cc1ncnc(NO)n1  -10.9                   -11.0                   >99
C=C1NC=NC(=NO)N1   Cc1ncnc(NO)n1  -16.6                   -16.7                   >99
Cc1ncnc(=NO)[nH]1  Cc1ncnc(NO)n1  -5.4                    -5.5                    >99
C=C1N=CN=C(NO)N1   Cc1ncnc(NO)n1  -20.3                   -20.9                   >99
C=C1N=CNC=C1Cl     Cc1ncncc1Cl    -20.2                   -20.1                   >99
C=C1NC=NC=C1Cl     Cc1ncncc1Cl    -18.2                   -18.5                   >99
C=C1N=CNC=N1       Cc1ncncn1      -20.2                   -20.8                   >99
C=C1N=CN=CN1       Cc1ncncn1      -19.7                   -20.2                   >99